**Bond dissociation enthalpies of CN(C)C(=O)CCC(N)=O (computed, isolated molecules, 298.15 K, machine-learned potential, ±2 kJ/mol)**

bond: radicals formed, bond dissociation enthalpy (kJ/mol)
N-H: CN(C)C(=O)CCC([NH])=O + hydrogen atom ([H]), 471
C-N: CN(C)C(=O)CC[C]=O + amino radical ([NH2]), 422
C-H: CN(C)C(=O)C[CH]C(N)=O + hydrogen atom ([H]), 401
C-H: CN(C)C(=O)[CH]CC(N)=O + hydrogen atom ([H]), 392
C-N: C[N]C + NC(=O)CC[C]=O, 388
C-H: [CH2]N(C)C(=O)CCC(N)=O + hydrogen atom ([H]), 387
C-C: [CH2]CC(=O)N(C)C + N[C]=O, 379
C-N: methyl radical ([CH3]) + C[N]C(=O)CCC(N)=O, 376
C-C: CN(C)[C]=O + [CH2]CC(N)=O, 369
C-C: [CH2]C(=O)N(C)C + [CH2]C(N)=O, 362